**Computed reaction enthalpies from bond strengths (isolated molecules, 298.15 K, bond dissociation enthalpies in kJ/mol, ±3 kJ/mol)**

COC(=O)c1cnc(CN)cn1 + N (ammonia) -> NCc1cnc(N)cn1 + COC=O (methyl formate): ΔH 16.4 kJ/mol
  broken: C-C in COC(=O)c1cnc(CN)cn1 418.8, N-H in N (ammonia) 448.6
  formed: C-N in NCc1cnc(N)cn1 435.1, C-H in COC=O (methyl formate) 415.9

O=C(CO)ON=Cc1ccc(C(F)(F)F)cc1 + ClCl (chlorine) -> FC(F)(F)c1ccc(Cl)cc1 + O=C(CO)ON=CCl: ΔH -63.0 kJ/mol
  broken: C-C in O=C(CO)ON=Cc1ccc(C(F)(F)F)cc1 471.3, Cl-Cl in ClCl (chlorine) 242.0
  formed: C-Cl in FC(F)(F)c1ccc(Cl)cc1 404.6, C-Cl in O=C(CO)ON=CCl 371.7